Calculated vibrations (isolated molecules, harmonic)

**C=C[C@H](CC(=O)O)C[C@H](C=C)c1ccccc1, C15H18O2**

Vibrational wavenumbers, cm⁻¹: 21, 34, 36, 47, 66, 70, 85, 100, 149, 178, 202, 253, 278, 300, 310, 342, 377, 410, 427, 466, 522, 527, 554, 605, 627, 640, 662, 686, 707, 712, 772, 828, 857, 871, 878, 902, 925, 934, 937, 944, 975, 986, 1004, 1017, 1019, 1024, 1050, 1058, 1085, 1098, 1115, 1125, 1147, 1172, 1190, 1201, 1216, 1234, 1259, 1279, 1290, 1311, 1324, 1329, 1336, 1344, 1364, 1371, 1394, 1423, 1459, 1464, 1466, 1485, 1488, 1532, 1632, 1652, 1689, 1693, 1814, 3021, 3046, 3047, 3067, 3086, 3092, 3123, 3136, 3143, 3145, 3170, 3172, 3185, 3194, 3206, 3233, 3234, 3767
Zero-point energy: 185.0 kcal/mol
Entropy at 298.15 K (vibrations below 60 cm^-1 counted as 60): 562.3 J/(mol K)
Rotational constants (GHz): 0.654, 0.265, 0.225

**C=C[C@H](CC(=O)O)C[C@@H](C=C)c1ccccc1, C15H18O2**

Vibrational wavenumbers, cm⁻¹: 14, 29, 40, 45, 63, 76, 94, 112, 140, 166, 207, 248, 268, 296, 343, 361, 412, 431, 439, 454, 503, 541, 578, 613, 622, 627, 672, 689, 712, 731, 760, 794, 860, 866, 901, 909, 926, 943, 944, 969, 972, 988, 1005, 1018, 1022, 1022, 1048, 1053, 1069, 1091, 1103, 1116, 1144, 1161, 1173, 1200, 1229, 1232, 1257, 1285, 1288, 1314, 1322, 1332, 1351, 1354, 1364, 1385, 1392, 1400, 1452, 1464, 1480, 1486, 1489, 1534, 1632, 1653, 1687, 1692, 1815, 3016, 3020, 3060, 3062, 3072, 3122, 3126, 3133, 3142, 3152, 3171, 3176, 3186, 3194, 3206, 3234, 3240, 3773
Zero-point energy: 185.2 kcal/mol
Entropy at 298.15 K (vibrations below 60 cm^-1 counted as 60): 558.1 J/(mol K)
Rotational constants (GHz): 0.562, 0.324, 0.316

**CS[C@]12C[C@H](C)[C@H]1[C@@](O)(S(C)(=O)=O)N2, C8H15NO3S2**

Vibrational wavenumbers, cm⁻¹: 61, 70, 75, 109, 114, 136, 160, 178, 212, 229, 247, 266, 279, 298, 311, 334, 371, 393, 415, 436, 458, 509, 523, 550, 626, 645, 740, 767, 781, 838, 884, 916, 932, 955, 970, 973, 976, 979, 998, 1016, 1064, 1078, 1116, 1118, 1133, 1160, 1184, 1205, 1232, 1267, 1286, 1296, 1347, 1354, 1355, 1363, 1372, 1398, 1416, 1455, 1467, 1469, 1475, 1489, 1502, 1508, 3028, 3052, 3063, 3069, 3094, 3109, 3114, 3126, 3138, 3143, 3162, 3168, 3183, 3522, 3761
Zero-point energy: 146.6 kcal/mol
Entropy at 298.15 K (vibrations below 60 cm^-1 counted as 60): 519.0 J/(mol K)
Rotational constants (GHz): 0.913, 0.438, 0.366